**Vibrations (calculated, gas phase, harmonic)**

C=CC[C@@H](N)CC#N, C6H10N2

Vibrational wavenumbers, cm⁻¹: 67, 78, 115, 135, 235, 304, 334, 373, 402, 431, 466, 551, 668, 845, 891, 908, 918, 948, 972, 1018, 1024, 1029, 1135, 1156, 1226, 1261, 1274, 1299, 1324, 1345, 1398, 1428, 1457, 1466, 1484, 1659, 1694, 2296, 2971, 3031, 3063, 3086, 3118, 3141, 3149, 3239, 3500, 3586
Zero-point energy: 403.7 kJ/mol
Entropy at 298.15 K (vibrations below 60 cm^-1 counted as 60): 390.0 J/(mol K)
Rotational constants (GHz): 6.527, 0.914, 0.850

CSC[C@@H]([C@H]1NC[C@@](O)(CCO)N1)n1ncnn1, C9H18N6O2S

Vibrational wavenumbers, cm⁻¹: 32, 38, 46, 57, 71, 92, 117, 122, 149, 174, 181, 208, 209, 256, 282, 301, 320, 331, 350, 378, 438, 462, 491, 574, 579, 591, 631, 691, 707, 723, 731, 743, 779, 808, 818, 864, 882, 894, 898, 931, 948, 975, 978, 990, 1019, 1020, 1043, 1056, 1067, 1096, 1113, 1123, 1143, 1159, 1162, 1181, 1199, 1221, 1230, 1237, 1243, 1291, 1296, 1312, 1316, 1336, 1352, 1363, 1384, 1385, 1395, 1398, 1403, 1416, 1463, 1464, 1469, 1478, 1483, 1487, 1490, 1505, 1509, 1525, 2994, 3034, 3044, 3054, 3068, 3080, 3085, 3087, 3099, 3130, 3134, 3135, 3147, 3296, 3526, 3555, 3769, 3806
Zero-point energy: 787.8 kJ/mol
Entropy at 298.15 K (vibrations below 60 cm^-1 counted as 60): 576.3 J/(mol K)
Rotational constants (GHz): 0.611, 0.246, 0.198

CSC[C@@H]([C@H]1NC[C@](O)(CCO)N1)n1ncnn1, C9H18N6O2S

Vibrational wavenumbers, cm⁻¹: 31, 39, 47, 69, 72, 99, 106, 115, 175, 190, 202, 213, 230, 238, 265, 280, 301, 316, 361, 381, 435, 448, 492, 534, 556, 593, 633, 687, 699, 714, 720, 757, 770, 809, 827, 858, 876, 893, 913, 932, 963, 976, 997, 1005, 1021, 1025, 1050, 1055, 1081, 1099, 1111, 1126, 1147, 1154, 1169, 1179, 1195, 1226, 1231, 1241, 1267, 1287, 1301, 1309, 1319, 1333, 1343, 1357, 1364, 1370, 1381, 1394, 1426, 1438, 1451, 1457, 1462, 1473, 1473, 1490, 1492, 1497, 1525, 1532, 3017, 3022, 3037, 3051, 3052, 3070, 3072, 3104, 3110, 3132, 3132, 3144, 3149, 3297, 3472, 3526, 3734, 3863
Zero-point energy: 787.5 kJ/mol
Entropy at 298.15 K (vibrations below 60 cm^-1 counted as 60): 573.7 J/(mol K)
Rotational constants (GHz): 0.831, 0.227, 0.198

COC(=O)[C@@H]1CSCC[C@@H]2SCC[C@@H]21, C10H16O2S2

Vibrational wavenumbers, cm⁻¹: 26, 61, 76, 104, 108, 154, 192, 203, 213, 241, 259, 291, 321, 331, 386, 402, 437, 502, 563, 622, 666, 706, 710, 721, 756, 798, 828, 854, 867, 915, 938, 948, 986, 997, 1006, 1027, 1058, 1067, 1118, 1132, 1155, 1168, 1184, 1188, 1200, 1221, 1233, 1246, 1254, 1288, 1297, 1316, 1322, 1338, 1354, 1366, 1391, 1402, 1414, 1468, 1478, 1484, 1486, 1493, 1497, 1505, 1508, 1786, 3014, 3027, 3055, 3059, 3061, 3064, 3066, 3070, 3072, 3074, 3106, 3113, 3126, 3130, 3149, 3182
Zero-point energy: 663.9 kJ/mol
Entropy at 298.15 K (vibrations below 60 cm^-1 counted as 60): 497.9 J/(mol K)
Rotational constants (GHz): 0.702, 0.431, 0.320